## Geometry (calculated, gas phase, Å, at the energy minimum)

29
C13H14OS
C 1.52 -2.45 -0.07
C 0.16 0.16 -0.67
H 0.62 -2.78 -3.31
C -0.89 2.25 2.91
C -1.35 2.21 0.38
H 1.55 -5.03 -2.94
H 0.17 -0.57 -2.63
C 1.02 -3.04 -2.34
H -0.46 2.83 3.72
H 2.44 -3.97 1.11
C 0.41 -0.78 -1.59
O 0.02 1.35 2.27
H -1.88 1.86 3.08
C 1.54 -4.31 -2.13
S -0.41 1.76 -1.11
H -1.98 1.35 0.63
C -2.23 3.37 0.00
C -2.22 4.56 0.59
H 0.35 0.01 0.39
C -0.45 2.49 1.54
H 2.46 -5.64 -0.72
H -2.90 3.18 -0.82
C 2.05 -4.66 -0.89
H 0.32 3.24 1.36
H 1.54 -1.73 0.73
H -1.56 4.79 1.42
H -2.88 5.35 0.26
C 2.04 -3.72 0.14
C 0.99 -2.09 -1.32
SMILES: C=C[C@@H](S/C=C/c1ccccc1)[C@H]1CO1

29
C13H14OS
H 3.71 -0.16 -1.25
H -0.12 -1.99 0.34
O -3.90 -0.88 -1.50
H -2.84 -4.13 0.98
C 3.41 0.67 -0.62
C 4.13 1.85 -0.65
C 1.92 1.60 1.02
C -2.78 -3.18 0.46
H 1.10 1.51 1.71
H -3.71 1.20 -1.08
C 2.65 2.78 0.99
C 3.75 2.92 0.15
H -1.80 -1.22 -1.51
H 4.31 3.84 0.14
H 2.36 3.60 1.64
C 2.28 0.53 0.20
C 0.26 -0.98 0.44
C -3.27 0.40 -1.67
C 1.55 -0.74 0.15
H -2.99 0.64 -2.68
H -3.24 -0.05 0.94
H 4.99 1.94 -1.30
C -2.58 -0.68 -0.98
H 2.11 -1.59 -0.21
C -2.56 -2.06 1.14
C -2.46 -0.70 0.52
H -2.44 -2.08 2.22
H -2.92 -3.19 -0.61
S -0.93 0.17 1.02
SMILES: C=C[C@@H](S/C=C\c1ccccc1)[C@@H]1CO1

17
C5H8N2OS
H -0.79 -1.38 2.56
H 2.37 0.69 0.23
S -2.08 -0.61 -1.42
H -1.19 1.41 -2.51
N -0.20 -0.15 0.29
H 0.78 2.44 0.38
H 0.32 -2.40 1.62
C -1.17 -0.96 0.01
C -0.72 -2.24 1.90
N 2.30 1.36 -0.53
C -1.06 0.76 -1.66
H -1.14 -3.12 2.37
H 0.84 2.60 -1.37
O -1.52 -2.03 0.73
C 0.93 1.89 -0.55
C -0.14 0.85 -0.68
H 2.47 0.85 -1.38
SMILES: COc1nc(CN)cs1